Enthalpies of isomers of C5H8N2O4, computed (isolated molecules, 298.15 K, from a machine-learned potential, ±0.5 kcal/mol)

| isomer | relative enthalpy (kcal/mol) |
| --- | --- |
| CC(=O)NCC(=O)C[N+](=O)[O-] | 0.0 |
| CC(=O)NC/C(O)=C/[N+](=O)[O-] | 2.0 |
| CN(C[N+](=O)[O-])C(=O)CC=O | 11.7 |
| CN(/C=C/[N+](=O)[O-])CC(=O)O | 12.6 |
| CC(=O)NCO/C=C/[N+](=O)[O-] | 18.0 |
| CC(=O)N/C=C\OC[N+](=O)[O-] | 18.1 |
| NCCC(=O)C(=O)C[N+](=O)[O-] | 19.8 |
| CC(=O)OC/C=C\N[N+](=O)[O-] | 22.1 |